## Computed tautomers (isolated molecules, 298.15 K, from a machine-learned potential, ±1.9 kJ/mol)

{"tautomer_a": "COC(=O)CC(=N)OCCCO", "tautomer_b": "COC(O)=CC(=N)OCCCO", "delta_h_a_to_b_kj_per_mol": 55.5, "delta_g_a_to_b_kj_per_mol": 55.1, "b_at_equilibrium": "<1"}
{"tautomer_a": "COC(=O)CC(=N)OCCCO", "tautomer_b": "COC(=O)C=C(N)OCCCO", "delta_h_a_to_b_kj_per_mol": 4.5, "delta_g_a_to_b_kj_per_mol": 2.8, "b_at_equilibrium": 24}
{"tautomer_a": "OCc1ccc(S)[nH]1", "tautomer_b": "OCC1=CCC(S)=N1", "delta_h_a_to_b_kj_per_mol": 46.5, "delta_g_a_to_b_kj_per_mol": 47.8, "b_at_equilibrium": "<1"}
{"tautomer_a": "OCc1ccc(S)[nH]1", "tautomer_b": "OCC1=CCC(=S)N1", "delta_h_a_to_b_kj_per_mol": 17.4, "delta_g_a_to_b_kj_per_mol": 19.4, "b_at_equilibrium": "<1"}